Bond lengths and angles, calculated (isolated molecules, atoms numbered as in the SMILES, hydrogens last):

NC[C@@]1(C=O)NCOC[C@H]1C(=O)O

{"bond": "N1-C2", "length_angstrom": 1.457}
{"bond": "C2-C3", "length_angstrom": 1.548}
{"bond": "C3-C4", "length_angstrom": 1.524}
{"bond": "C4=O5", "length_angstrom": 1.205}
{"bond": "C3-N6", "length_angstrom": 1.453}
{"bond": "N6-C7", "length_angstrom": 1.430}
{"bond": "C7-O8", "length_angstrom": 1.433}
{"bond": "O8-C9", "length_angstrom": 1.429}
{"bond": "C9-C10", "length_angstrom": 1.527}
{"bond": "C10-C11", "length_angstrom": 1.521}
{"bond": "C11=O12", "length_angstrom": 1.205}
{"bond": "C11-O13", "length_angstrom": 1.338}
{"bond": "C10-C3", "length_angstrom": 1.546}

{"angle": "N1-C2-C3", "value_degrees": 111.5}
{"angle": "C2-C3-C4", "value_degrees": 105.0}
{"angle": "C2-C3-N6", "value_degrees": 107.7}
{"angle": "C2-C3-C10", "value_degrees": 113.6}
{"angle": "C4-C3-N6", "value_degrees": 107.2}
{"angle": "C4-C3-C10", "value_degrees": 109.8}
{"angle": "N6-C3-C10", "value_degrees": 113.1}
{"angle": "C3-C4-O5", "value_degrees": 125.3}
{"angle": "C3-N6-C7", "value_degrees": 114.0}
{"angle": "N6-C7-O8", "value_degrees": 114.2}
{"angle": "C7-O8-C9", "value_degrees": 109.2}
{"angle": "O8-C9-C10", "value_degrees": 110.0}
{"angle": "C9-C10-C11", "value_degrees": 112.3}
{"angle": "C9-C10-C3", "value_degrees": 108.8}

CN(C)C(=O)CBr

{"bond": "C1-N2", "length_angstrom": 1.447}
{"bond": "N2-C3", "length_angstrom": 1.450}
{"bond": "N2-C4", "length_angstrom": 1.358}
{"bond": "C4=O5", "length_angstrom": 1.221}
{"bond": "C4-C6", "length_angstrom": 1.515}
{"bond": "C6-Br7", "length_angstrom": 1.945}

{"angle": "C1-N2-C3", "value_degrees": 115.4}
{"angle": "C1-N2-C4", "value_degrees": 125.1}
{"angle": "C3-N2-C4", "value_degrees": 118.2}
{"angle": "N2-C4-O5", "value_degrees": 123.0}
{"angle": "N2-C4-C6", "value_degrees": 118.0}
{"angle": "O5-C4-C6", "value_degrees": 118.9}
{"angle": "C4-C6-Br7", "value_degrees": 110.6}

CC(=O)N[C@@H]1C(=O)NC(=O)[C@@H]1[Si](C)(C)C

{"bond": "C1-C2", "length_angstrom": 1.505}
{"bond": "C2=O3", "length_angstrom": 1.218}
{"bond": "C2-N4", "length_angstrom": 1.366}
{"bond": "N4-C5", "length_angstrom": 1.440}
{"bond": "C5-C6", "length_angstrom": 1.520}
{"bond": "C6=O7", "length_angstrom": 1.207}
{"bond": "C6-N8", "length_angstrom": 1.371}
{"bond": "N8-C9", "length_angstrom": 1.399}
{"bond": "C9=O10", "length_angstrom": 1.205}
{"bond": "C9-C11", "length_angstrom": 1.507}
{"bond": "C11-Si12", "length_angstrom": 1.919}
{"bond": "Si12-C13", "length_angstrom": 1.861}
{"bond": "Si12-C14", "length_angstrom": 1.865}
{"bond": "Si12-C15", "length_angstrom": 1.867}
{"bond": "C11-C5", "length_angstrom": 1.537}

{"angle": "C1-C2-O3", "value_degrees": 122.9}
{"angle": "C1-C2-N4", "value_degrees": 115.9}
{"angle": "O3-C2-N4", "value_degrees": 121.2}
{"angle": "C2-N4-C5", "value_degrees": 118.6}
{"angle": "N4-C5-C6", "value_degrees": 109.0}
{"angle": "N4-C5-C11", "value_degrees": 118.9}
{"angle": "C6-C5-C11", "value_degrees": 103.9}
{"angle": "C5-C6-O7", "value_degrees": 126.5}
{"angle": "C5-C6-N8", "value_degrees": 106.4}
{"angle": "O7-C6-N8", "value_degrees": 127.1}
{"angle": "C6-N8-C9", "value_degrees": 113.6}
{"angle": "N8-C9-O10", "value_degrees": 123.4}
{"angle": "N8-C9-C11", "value_degrees": 107.3}
{"angle": "O10-C9-C11", "value_degrees": 129.2}